Reaction thermochemistry, computed (isolated molecules, 298.15 K, ±3 kJ/mol)

reaction: type; reaction enthalpy (kJ/mol)
C=COCC(=C)C(O)O = C=COCC(=C)C=O + O: reverse of the hydration of the carbonyl group; 17
COC(C)(O)CC=COO = CC(=O)CC=COO + CO: reverse of the addition of methanol to the carbonyl group; 31
NS(=O)(=O)C(Cl)[N+](=O)[O-] + Cl = NS(=O)(=O)C[N+](=O)[O-] + ClCl: reverse of the chlorination of a saturated carbon; 94